**Reaction enthalpies from bond strengths (calculated, isolated molecules, 298.15 K, bond dissociation enthalpies in kJ/mol, ±3 kJ/mol)**

COC(=O)C(C(=O)c1ncnc2cnccc12)S(N)(=O)=O + hydrogen, [H][H] -> c1cc2cncnc2cn1 + COC(=O)C(C=O)S(N)(=O)=O; broken C-C in COC(=O)C(C(=O)c1ncnc2cnccc12)S(N)(=O)=O 382.2, H-H in hydrogen, [H][H] 435.4; formed C-H in c1cc2cncnc2cn1 441.7, C-H in COC(=O)C(C=O)S(N)(=O)=O 379.0; ΔH 817.6 - 820.7 = -3.1 kJ/mol

COC(=O)C(C(C)=O)C(=O)N(c1cc2ncccc2cn1)C(F)F + hydrogen chloride, Cl -> COC(=O)C(C(C)=O)C(=O)N(c1cc2nccc(Cl)c2cn1)C(F)F + hydrogen, [H][H]; broken C-H in COC(=O)C(C(C)=O)C(=O)N(c1cc2ncccc2cn1)C(F)F 472.6, Cl-H in hydrogen chloride, Cl 431.1; formed C-Cl in COC(=O)C(C(C)=O)C(=O)N(c1cc2nccc(Cl)c2cn1)C(F)F 403.5, H-H in hydrogen, [H][H] 435.4; ΔH 903.7 - 838.9 = 64.8 kJ/mol

COC(=O)C(C(C)=O)c1cc(Oc2nnon2)cc(N)c1F + chlorine, ClCl -> hydrogen chloride, Cl + COC(=O)C(Cl)(C(C)=O)c1cc(Oc2nnon2)cc(N)c1F; broken H-C in COC(=O)C(C(C)=O)c1cc(Oc2nnon2)cc(N)c1F 370.1, Cl-Cl in chlorine, ClCl 242.0; formed H-Cl in hydrogen chloride, Cl 431.1, C-Cl in COC(=O)C(Cl)(C(C)=O)c1cc(Oc2nnon2)cc(N)c1F 273.3; ΔH 612.1 - 704.4 = -92.3 kJ/mol